Computed conformers (isolated molecules, atoms numbered as in the SMILES, hydrogens last, ±0.1 kcal/mol)

N[C@](O)(CC(F)F)c1ccco1:

conformer: shape | relative energy (kcal/mol)
1: H13-N1-C2-O3 85°; N1-C2-O3-H15 35°; N1-C2-C4-C5 67°; C2-C4-C5-F6 -66°; N1-C2-C8-C9 -126° | 0.00
2: H13-N1-C2-O3 -59°; N1-C2-O3-H15 -165°; N1-C2-C4-C5 -172°; C2-C4-C5-F6 -179°; N1-C2-C8-C9 -109° | 0.16
3: H13-N1-C2-O3 -170°; N1-C2-O3-H15 -69°; N1-C2-C4-C5 51°; C2-C4-C5-F6 61°; N1-C2-C8-C9 -126° | 0.26
4: H13-N1-C2-O3 82°; N1-C2-O3-H15 39°; N1-C2-C4-C5 175°; C2-C4-C5-F6 76°; N1-C2-C8-C9 -122° | 0.87
5: H13-N1-C2-O3 166°; N1-C2-O3-H15 -33°; N1-C2-C4-C5 174°; C2-C4-C5-F6 -164°; N1-C2-C8-C9 -115° | 0.98

CC[C@H]1COC(=O)[C@H]1[Si](C)(C)C:

1: C1-C2-C3-C4 169°; C6-C8-Si9-C10 63° | 0.00
2: C1-C2-C3-C4 71°; C6-C8-Si9-C10 172° | 0.22
3: C1-C2-C3-C4 -50°; C6-C8-Si9-C10 -67° | 1.00
4: C1-C2-C3-C4 159°; C6-C8-Si9-C10 -178° | 2.88

CC[C@H]1COC(=O)[C@@H]1[Si](C)(C)C:

1: C1-C2-C3-C4 177°; C6-C8-Si9-C10 180° | 0.00
2: C1-C2-C3-C4 71°; C6-C8-Si9-C10 61° | 0.20
3: C1-C2-C3-C4 63°; C6-C8-Si9-C10 -49° | 0.23
4: C1-C2-C3-C4 -57°; C6-C8-Si9-C10 60° | 0.29

NS(=O)(=O)[C@H](C(=O)C1CCCC1)C1CCCCC1:

1: H19-N1-S2-O3 40°; N1-S2-C5-C6 68°; S2-C5-C6-O7 -38°; C5-C6-C8-C9 161°; S2-C5-C13-C14 -132°; C5 on C13 equatorial; hydrogen bond N1-H···O7 2.30 Å | 0.00
2: H19-N1-S2-O3 32°; N1-S2-C5-C6 78°; S2-C5-C6-O7 -82°; C5-C6-C8-C9 64°; S2-C5-C13-C14 -179°; C5 on C13 equatorial | 0.27
3: H19-N1-S2-O3 104°; N1-S2-C5-C6 -33°; S2-C5-C6-O7 -47°; C5-C6-C8-C9 164°; S2-C5-C13-C14 -61°; C5 on C13 equatorial | 0.49
4: H19-N1-S2-O3 40°; N1-S2-C5-C6 77°; S2-C5-C6-O7 -67°; C5-C6-C8-C9 -65°; S2-C5-C13-C14 178°; C5 on C13 equatorial | 1.34
5: H19-N1-S2-O3 -21°; N1-S2-C5-C6 -27°; S2-C5-C6-O7 -70°; C5-C6-C8-C9 -50°; S2-C5-C13-C14 177°; C5 on C13 equatorial | 2.46

NC(=O)[C@H]1CCC[C@H](/N=N/c2ccccc2)NCC1:

1: H20-N1-C2-O3 -174°; N1-C2-C4-C5 142°; C7-C8-N9-N10 106°; N9-N10-C11-C12 -5° | 0.00
2: H20-N1-C2-O3 -5°; N1-C2-C4-C5 134°; C7-C8-N9-N10 115°; N9-N10-C11-C12 -173° | 0.00
3: H20-N1-C2-O3 -6°; N1-C2-C4-C5 -47°; C7-C8-N9-N10 105°; N9-N10-C11-C12 -5° | 0.12
4: H20-N1-C2-O3 175°; N1-C2-C4-C5 94°; C7-C8-N9-N10 90°; N9-N10-C11-C12 -177° | 1.23

CC(C)[C@H]1CC[C@H](S)C1:

1: C1-C2-C4-C5 177°; C6-C7-S8-H23 64° | 0.00
2: C1-C2-C4-C5 54°; C6-C7-S8-H23 -64° | 0.10
3: C1-C2-C4-C5 58°; C6-C7-S8-H23 176° | 0.22
4: C1-C2-C4-C5 -175°; C6-C7-S8-H23 -49° | 0.26
5: C1-C2-C4-C5 -63°; C6-C7-S8-H23 65° | 0.75